**Reaction enthalpies from bond strengths (computed, gas phase, 298.15 K, bond dissociation enthalpies in kJ/mol, ±2 kJ/mol)**

CC(=O)Sc1nnns1 + ammonia (N) → acetamide (CC(N)=O) + Sc1nnns1
Broken: C-S in CC(=O)Sc1nnns1 305.3, N-H in ammonia (N) 448.6
Formed: C-N in acetamide (CC(N)=O) 410.2, S-H in Sc1nnns1 360.8
ΔH = 753.9 - 771.0 = -17.1 kJ/mol

CC(=O)c1[nH]nnc1C + chlorine (ClCl) → hydrogen chloride (Cl) + Cc1nn[nH]c1C(=O)CCl
Broken: H-C in CC(=O)c1[nH]nnc1C 403.3, Cl-Cl in chlorine (ClCl) 242.0
Formed: H-Cl in hydrogen chloride (Cl) 431.1, C-Cl in Cc1nn[nH]c1C(=O)CCl 312.0
ΔH = 645.3 - 743.1 = -97.8 kJ/mol

CC(=O)c1c(C)cc(NN)c2[nH]nnc12 + hydrogen ([H][H]) → Cc1cc(NN)c2[nH]nnc2c1C=O + methane (C)
Broken: C-C in CC(=O)c1c(C)cc(NN)c2[nH]nnc12 354.6, H-H in hydrogen ([H][H]) 435.4
Formed: C-H in Cc1cc(NN)c2[nH]nnc2c1C=O 383.7, C-H in methane (C) 438.0
ΔH = 790.0 - 821.7 = -31.7 kJ/mol